## Acidities (computed, isolated molecules, 298.15 K, ±0.5 kcal/mol)

### Sc1ccncc1OCc1snc2c1CCC2

{"ion_formed": "[S-]c1ccncc1OCc1snc2c1CCC2", "atom": "S", "deprotonation_enthalpy_kcal_per_mol": 330.2}

### CC(C)(C)CNC(=O)c1cccc(C(C)(C)C)c1

{"ion_formed": "CC(C)(C)C[N-]C(=O)c1cccc(C(C)(C)C)c1", "atom": "N", "deprotonation_enthalpy_kcal_per_mol": 351.6}

### C#Cc1ccc(OO)cc1

{"ion_formed": "C#Cc1ccc(O[O-])cc1", "atom": "O", "deprotonation_enthalpy_kcal_per_mol": 348.2}
{"ion_formed": "[C-]#Cc1ccc(OO)cc1", "atom": "C", "deprotonation_enthalpy_kcal_per_mol": 368.6}

### COC(=S)CS(C)=O

{"ion_formed": "COC(=S)[CH-]S(C)=O", "atom": "C", "deprotonation_enthalpy_kcal_per_mol": 339.1}

### NC(=O)c1cc(F)n[nH]1

{"ion_formed": "NC(=O)c1cc(F)n[n-]1", "atom": "N", "deprotonation_enthalpy_kcal_per_mol": 334.5}
{"ion_formed": "[NH-]C(=O)c1cc(F)n[nH]1", "atom": "N", "deprotonation_enthalpy_kcal_per_mol": 343.5}

### C=CC(=C)S(C)(=O)=O

{"ion_formed": "C=CC(=C)S([CH2-])(=O)=O", "atom": "C", "deprotonation_enthalpy_kcal_per_mol": 363.7}

### O=C1CCC(Br)CC1F

{"ion_formed": "O=C1[CH-]CC(Br)CC1F", "atom": "C", "deprotonation_enthalpy_kcal_per_mol": 353.1}
{"ion_formed": "O=C1CCC(Br)C[C-]1F", "atom": "C", "deprotonation_enthalpy_kcal_per_mol": 356.5}